# Conformers (computed, gas phase, atoms numbered as in the SMILES, hydrogens last, machine-learned potential, ±0.1 kcal/mol)

## C=CCc1ccc(S)cc1

conformer,shape,energy above the lowest (kcal/mol)
1,C1-C2-C3-C4 0°; C2-C3-C4-C5 -91°; C6-C7-S8-H18 1°,0.00
2,C1-C2-C3-C4 119°; C2-C3-C4-C5 -62°; C6-C7-S8-H18 -7°,0.12
3,C1-C2-C3-C4 -119°; C2-C3-C4-C5 -115°; C6-C7-S8-H18 6°,0.13

## C=CC[C@H](Cl)CCCC#N

conformer,shape,energy above the lowest (kcal/mol)
1,C1-C2-C3-C4 -116°; C2-C3-C4-Cl5 -63°; C3-C4-C6-C7 -176°; C4-C6-C7-C8 177°; C6-C7-C8-C9 -62°,0.00
2,C1-C2-C3-C4 120°; C2-C3-C4-Cl5 -64°; C3-C4-C6-C7 -177°; C4-C6-C7-C8 177°; C6-C7-C8-C9 -62°,0.41
3,C1-C2-C3-C4 -119°; C2-C3-C4-Cl5 -171°; C3-C4-C6-C7 -176°; C4-C6-C7-C8 175°; C6-C7-C8-C9 61°,0.51
4,C1-C2-C3-C4 -117°; C2-C3-C4-Cl5 -66°; C3-C4-C6-C7 59°; C4-C6-C7-C8 178°; C6-C7-C8-C9 62°,0.67
5,C1-C2-C3-C4 -121°; C2-C3-C4-Cl5 -177°; C3-C4-C6-C7 56°; C4-C6-C7-C8 176°; C6-C7-C8-C9 179°,0.88

## CS[C@H]1CCN(Br)C(=O)C1

conformer,shape,energy above the lowest (kcal/mol)
1,C1-S2-C3-C4 173°,0.00
2,C1-S2-C3-C4 175°,0.01
3,C1-S2-C3-C4 71°,0.11
4,C1-S2-C3-C4 -61°,0.64
5,C1-S2-C3-C4 -92°,0.89

## COc1ccc(/C=C/c2ccc(N)cc2)cc1

conformer,shape,energy above the lowest (kcal/mol)
1,C1-O2-C3-C4 178°; C5-C6-C7-C8 -1°; C7-C8-C9-C10 -1°; C11-C12-N13-H27 -27°,0.00
2,C1-O2-C3-C4 179°; C5-C6-C7-C8 15°; C7-C8-C9-C10 -165°; C11-C12-N13-H27 -27°,0.07
3,C1-O2-C3-C4 -180°; C5-C6-C7-C8 -166°; C7-C8-C9-C10 8°; C11-C12-N13-H27 -157°,0.20